**Reaction thermochemistry (computed, isolated molecules, 298.15 K, ±0.02 eV)**

| reaction | type | reaction enthalpy (eV) | ΔG (eV) |
| --- | --- | --- | --- |
| C#CCCCC#CC + C = C#CC + C#CCCCC | exchange of groups with methane | 0.284 | 0.262 |
| C#CCCCC=C + BrBr = C#CCCCC(Br)CBr | addition of bromine to the C=C bond | -1.215 | -0.708 |